**Conformers (calculated, isolated molecules, atoms numbered as in the SMILES, hydrogens last, from a machine-learned potential, ±0.4 kJ/mol)**

C[C@@H](CCC#N)OC(=O)CC(N)=O:

conformer	shape	ΔE (kJ/mol)
1	C1-C2-C3-C4 -176°; C2-C3-C4-C5 -74°; C1-C2-O7-C8 141°; C2-O7-C8-O9 1°; O7-C8-C10-C11 -172°; hydrogen bond N12-H···N6 2.20 Å	0.00
2	C1-C2-C3-C4 -177°; C2-C3-C4-C5 -71°; C1-C2-O7-C8 89°; C2-O7-C8-O9 -3°; O7-C8-C10-C11 42°; hydrogen bond N12-H···N6 2.19 Å	0.86
3	C1-C2-C3-C4 177°; C2-C3-C4-C5 58°; C1-C2-O7-C8 81°; C2-O7-C8-O9 -2°; O7-C8-C10-C11 145°; hydrogen bond N12-H···O9 2.01 Å	2.85
4	C1-C2-C3-C4 66°; C2-C3-C4-C5 74°; C1-C2-O7-C8 86°; C2-O7-C8-O9 2°; O7-C8-C10-C11 63°; hydrogen bond N12-H···N6 2.21 Å	8.09
5	C1-C2-C3-C4 -60°; C2-C3-C4-C5 -56°; C1-C2-O7-C8 81°; C2-O7-C8-O9 2°; O7-C8-C10-C11 -143°; hydrogen bond N12-H···O9 2.01 Å	8.38

C[C@@H](CCC#N)OC(=O)CC1CC1:

conformer	shape	ΔE (kJ/mol)
1	C1-C2-C3-C4 180°; C2-C3-C4-C5 -77°; C1-C2-O7-C8 140°; C2-O7-C8-O9 1°; O7-C8-C10-C11 -178°	0.00
2	C1-C2-C3-C4 66°; C2-C3-C4-C5 75°; C1-C2-O7-C8 160°; C2-O7-C8-O9 -2°; O7-C8-C10-C11 -171°	3.03
3	C1-C2-C3-C4 -178°; C2-C3-C4-C5 -180°; C1-C2-O7-C8 80°; C2-O7-C8-O9 2°; O7-C8-C10-C11 -170°	4.66
4	C1-C2-C3-C4 66°; C2-C3-C4-C5 74°; C1-C2-O7-C8 160°; C2-O7-C8-O9 -1°; O7-C8-C10-C11 172°	5.96
5	C1-C2-C3-C4 64°; C2-C3-C4-C5 73°; C1-C2-O7-C8 159°; C2-O7-C8-O9 -2°; O7-C8-C10-C11 58°	6.94

C[C@@H](CCC#N)OC(=O)CCCO:

conformer	shape	ΔE (kJ/mol)
1	C1-C2-C3-C4 -179°; C2-C3-C4-C5 180°; C1-C2-O7-C8 82°; C2-O7-C8-O9 1°; O7-C8-C10-C11 170°	0.00
2	C1-C2-C3-C4 -171°; C2-C3-C4-C5 68°; C1-C2-O7-C8 138°; C2-O7-C8-O9 5°; O7-C8-C10-C11 162°; hydrogen bond O13-H···O9 2.28 Å	1.09
3	C1-C2-C3-C4 59°; C2-C3-C4-C5 176°; C1-C2-O7-C8 83°; C2-O7-C8-O9 4°; O7-C8-C10-C11 88°; hydrogen bond O13-H···O9 2.05 Å	1.85
4	C1-C2-C3-C4 -179°; C2-C3-C4-C5 179°; C1-C2-O7-C8 134°; C2-O7-C8-O9 11°; O7-C8-C10-C11 59°	3.00
5	C1-C2-C3-C4 59°; C2-C3-C4-C5 -80°; C1-C2-O7-C8 154°; C2-O7-C8-O9 4°; O7-C8-C10-C11 94°; hydrogen bond O13-H···O9 2.02 Å	4.43

C[C@@H](CCC#N)OC(=O)CCCl:

conformer	shape	ΔE (kJ/mol)
1	C1-C2-C3-C4 -178°; C2-C3-C4-C5 -74°; C1-C2-O7-C8 141°; C2-O7-C8-O9 0°; O7-C8-C10-C11 -164°	0.00
2	C1-C2-C3-C4 -179°; C2-C3-C4-C5 178°; C1-C2-O7-C8 90°; C2-O7-C8-O9 -2°; O7-C8-C10-C11 -122°	2.19
3	C1-C2-C3-C4 -178°; C2-C3-C4-C5 65°; C1-C2-O7-C8 86°; C2-O7-C8-O9 -3°; O7-C8-C10-C11 -118°	2.31
4	C1-C2-C3-C4 -177°; C2-C3-C4-C5 -179°; C1-C2-O7-C8 84°; C2-O7-C8-O9 -2°; O7-C8-C10-C11 -40°	2.38
5	C1-C2-C3-C4 -177°; C2-C3-C4-C5 -70°; C1-C2-O7-C8 89°; C2-O7-C8-O9 -2°; O7-C8-C10-C11 36°	2.48